Calculated tautomers (isolated molecules, 298.15 K, ±1.7 kJ/mol):

tautomer A: tautomer B, ΔH (A to B) (kJ/mol), ΔG (A to B) (kJ/mol)
- C=C(O)OCC(C)CC: CCC(C)COC(C)=O, -107.1, -110.4
- CCC(C)C=[N+]([O-])O: CCC(C)C[N+](=O)[O-], -48.9, -48.9
- CCCC(C)=C(O)OC: CCCC(C)C(=O)OC, -116.4, -114.2